**Reaction energies (computed, gas phase, 298.15 K, ±3 kJ/mol)**

reaction	heat of reaction (kJ/mol)	Gibbs energy of reaction (kJ/mol)
CS(=O)(=O)c1ccc(Cl)o1 + nitric acid, O[N+](=O)[O-] -> CS(=O)(=O)c1cc([N+](=O)[O-])c(Cl)o1 + water, O	-106.9	-101.2
CS(=O)(=O)c1ccc(Cl)o1 + chlorine, ClCl -> O=S(=O)(CCl)c1ccc(Cl)o1 + hydrogen chloride, Cl	-110.0	-107.3
CS(=O)(=O)c1ccc(Cl)o1 + chlorine, ClCl -> CS(=O)(=O)c1oc(Cl)cc1Cl + hydrogen chloride, Cl	-111.3	-108.7
CS(=O)(=O)c1ccc(Cl)o1 + nitric acid, O[N+](=O)[O-] -> CS(=O)(=O)c1oc(Cl)cc1[N+](=O)[O-] + water, O	-97.1	-89.7
Fc1nc(S)cs1 + nitric acid, O[N+](=O)[O-] -> O=[N+]([O-])c1sc(F)nc1S + water, O	-108.0	-97.1
Fc1nc(S)cs1 + chlorine, ClCl -> Fc1nc(S)c(Cl)s1 + hydrogen chloride, Cl	-102.9	-98.2
CCOCF + chlorine, ClCl -> FCOCCCl + hydrogen chloride, Cl	-112.4	-110.8
CCOCF + methane, C -> ethane, CC + COCF	24.2	21.3
CCOCF + chlorine, ClCl -> CC(Cl)OCF + hydrogen chloride, Cl	-139.4	-136.1
COC1COC(C2CC2)C1 + chlorine, ClCl -> COC1(Cl)COC(C2CC2)C1 + hydrogen chloride, Cl	-140.0	-137.2
COC1COC(C2CC2)C1 + hydrogen, [H][H] -> CCCC1CC(OC)CO1	-150.1	-117.0
COC1COC(C2CC2)C1 + hydrogen, [H][H] -> COC1COC(C(C)C)C1	-159.1	-125.0
COC1COC(C2CC2)C1 + chlorine, ClCl -> COC1COC(C2CC2)C1Cl + hydrogen chloride, Cl	-123.5	-121.4
C=CC(O)=CC(=O)CC1CCC1 + ethylene, C=C -> O=C(CC1CCC1)C1CCCC=C1O	-115.9	-58.0
C=CC(O)=CC(=O)CC1CCC1 + hydrogen, [H][H] -> C=CC(O)=CC(=O)CCCCC	-139.1	-109.7
C=CC(O)=CC(=O)CC1CCC1 + hydrogen chloride, Cl -> C=CC(O)(Cl)CC(=O)CC1CCC1	-5.7	40.2
C=CC(O)=CC(=O)CC1CCC1 + 1,3-butadiene, C=CC=C -> C=CC1(O)CC=CCC1C(=O)CC1CCC1	-94.2	-32.4
N#CCOC(=O)O + water, O -> NC(=O)COC(=O)O	-97.0	-50.8
N#CCOC(=O)O + chlorine, ClCl -> N#CC(Cl)OC(=O)O + hydrogen chloride, Cl	-98.9	-96.6
N#CCOC(=O)O + methylamine, CN -> CNC(=O)OCC#N + water, O	-43.6	-42.8
N#CCOC(=O)O + water, O -> N#CCO + O=C(O)O	4.8	1.4